Conformers, computed (gas phase, atoms numbered as in the SMILES, hydrogens last, from a machine-learned potential, ±0.004 eV)

**CCS[C@@]12CCCC[C@]1(CO)[C@H](C(=O)c1nnc(C)c(F)n1)C2**

{"conformer": "1", "shape": "C1-C2-S3-C4 173°; C2-S3-C4-C5 72°; C8-C9-C10-O11 -177°; C9-C10-O11-H39 -72°; C9-C12-C13-O14 -100°", "relative_energy_ev": 0.000}
{"conformer": "2", "shape": "C1-C2-S3-C4 64°; C2-S3-C4-C5 47°; C8-C9-C10-O11 -158°; C9-C10-O11-H39 73°; C9-C12-C13-O14 -99°; hydrogen bond O11-H···N16 2.09 Å", "relative_energy_ev": 0.025}
{"conformer": "3", "shape": "C1-C2-S3-C4 167°; C2-S3-C4-C5 56°; C8-C9-C10-O11 69°; C9-C10-O11-H39 74°; C9-C12-C13-O14 24°", "relative_energy_ev": 0.051}
{"conformer": "4", "shape": "C1-C2-S3-C4 -100°; C2-S3-C4-C5 63°; C8-C9-C10-O11 -56°; C9-C10-O11-H39 -143°; C9-C12-C13-O14 -98°", "relative_energy_ev": 0.052}
{"conformer": "5", "shape": "C1-C2-S3-C4 167°; C2-S3-C4-C5 57°; C8-C9-C10-O11 69°; C9-C10-O11-H39 75°; C9-C12-C13-O14 31°", "relative_energy_ev": 0.110}

**CP(C)C/C=N\O**

{"conformer": "1", "shape": "C1-P2-C4-C5 50°; P2-C4-C5-N6 97°; C5-N6-O7-H17 178°", "relative_energy_ev": 0.000}
{"conformer": "2", "shape": "C1-P2-C4-C5 -174°; P2-C4-C5-N6 104°; C5-N6-O7-H17 178°", "relative_energy_ev": 0.012}
{"conformer": "3", "shape": "C1-P2-C4-C5 -171°; P2-C4-C5-N6 -90°; C5-N6-O7-H17 -180°", "relative_energy_ev": 0.061}

**CS(=O)(=O)[C@@H]1CSCCCN1**

{"conformer": "1", "shape": "C1-S2-C5-C6 -176°", "relative_energy_ev": 0.000}
{"conformer": "2", "shape": "C1-S2-C5-C6 -69°", "relative_energy_ev": 0.087}
{"conformer": "3", "shape": "C1-S2-C5-C6 -176°", "relative_energy_ev": 0.108}
{"conformer": "4", "shape": "C1-S2-C5-C6 -174°", "relative_energy_ev": 0.155}
{"conformer": "5", "shape": "C1-S2-C5-C6 -175°", "relative_energy_ev": 0.170}